Computed bond dissociation enthalpies (isolated molecules, 298.15 K, ±0.4 kcal/mol)

Fc1cc[nH]c1:

bond	radicals formed	bond dissociation enthalpy (kcal/mol)
N-H	FC1=C[N]C=C1 + [H] (hydrogen atom)	93.0
C-H	Fc1c[c][nH]c1 + [H] (hydrogen atom)	119.9
C-H	Fc1[c]c[nH]c1 + [H] (hydrogen atom)	121.1
C-H	Fc1[c][nH]cc1 + [H] (hydrogen atom)	121.8
C-F	[F] (fluorine atom) + [c]1cc[nH]c1	127.8

FC(F)(F)c1ccno1:

bond	radicals formed	bond dissociation enthalpy (kcal/mol)
C-C	F[C](F)F + [c]1ccno1	111.7
C-H	FC(F)(F)c1c[c]no1 + [H] (hydrogen atom)	117.9
C-H	FC(F)(F)c1[c]cno1 + [H] (hydrogen atom)	122.7
C-F	[F] (fluorine atom) + F[C](F)c1ccno1	125.7